Computed isomers (isolated molecules, 298.15 K)

C14H16O (±0.011 eV):

| isomer | enthalpy above the lowest of these (eV) |
| --- | --- |
| C=CC/C=C/C=C\c1ccc(OC)cc1 | 0.105 |
| C=CC/C=C\C=C/c1ccc(OC)cc1 | 0.156 |
| C=CC/C=C\C=C\c1ccc(OC)cc1 | 0.050 |
| C=CC/C=C/C=C/c1ccc(OC)cc1 | 0.000 |

C9H8Cl2O2 (±0.02 eV):

| isomer | enthalpy above the lowest of these (eV) |
| --- | --- |
| O=C(Cc1ccc(Cl)cc1)OCCl | 0.115 |
| COC(=O)c1ccc(Cl)c(CCl)c1 | 0.000 |

C14H22N4 (±0.012 eV):

| isomer | enthalpy above the lowest of these (eV) |
| --- | --- |
| c1cnc(NCCC[C@@H]2CCN[C@H]3CC[C@@H]23)cn1 | 0.003 |
| c1cnc(NCCC[C@@H]2CCN[C@@H]3CC[C@H]23)cn1 | 0.000 |
| c1cnc(NCCC[C@@H]2CCN[C@@H]3CC[C@@H]23)cn1 | 0.257 |
| c1cnc(NCCC[C@@H]2CCN[C@H]3CC[C@H]23)cn1 | 0.352 |

C2Cl2N2O (±0.014 eV):

| isomer | enthalpy above the lowest of these (eV) |
| --- | --- |
| Clc1noc(Cl)n1 | 0.000 |
| Clc1nnoc1Cl | 0.728 |